Effects of one substituent, calculated (gas phase, 298.15 K, from a machine-learned potential, ±2 kJ/mol):

Bond dissociation enthalpy

substituent	molecule	product	bond dissociation enthalpy (kJ/mol)
fluoro	CC(C)CC(=O)NCF	CC(C)C[C]=O + [NH]CF	396
methoxy	COCNC(=O)CC(C)C	COC[NH] + CC(C)C[C]=O	402
H	CNC(=O)CC(C)C	C[NH] + CC(C)C[C]=O	404
methyl	CCNC(=O)CC(C)C	CC[NH] + CC(C)C[C]=O	404
mercapto	CC(C)CC(=O)NCS	CC(C)C[C]=O + [NH]CS	405
carbamoyl	CC(C)CC(=O)NCC(N)=O	CC(C)C[C]=O + [NH]CC(N)=O	405
ethyl	CCCNC(=O)CC(C)C	CCC[NH] + CC(C)C[C]=O	405
bromo	CC(C)CC(=O)NCBr	CC(C)C[C]=O + [NH]CBr	405
methylthio	CSCNC(=O)CC(C)C	CSC[NH] + CC(C)C[C]=O	406
carboxy	CC(C)CC(=O)NCC(=O)O	CC(C)C[C]=O + [NH]CC(=O)O	407
methoxycarbonyl	COC(=O)CNC(=O)CC(C)C	COC(=O)C[NH] + CC(C)C[C]=O	407
dimethylamino	CC(C)CC(=O)NCN(C)C	CC(C)C[C]=O + CN(C)C[NH]	407
phenyl	CC(C)CC(=O)NCc1ccccc1	CC(C)C[C]=O + [NH]Cc1ccccc1	409
phenoxy	CC(C)CC(=O)NCOc1ccccc1	CC(C)C[C]=O + [NH]COc1ccccc1	409
trifluoromethyl	CC(C)CC(=O)NCC(F)(F)F	CC(C)C[C]=O + [NH]CC(F)(F)F	409
acetyl	CC(=O)CNC(=O)CC(C)C	CC(=O)C[NH] + CC(C)C[C]=O	410
hydroxy	CC(C)CC(=O)NCO	CC(C)C[C]=O + [NH]CO	410
methylsulfonyl	CC(C)CC(=O)NCS(C)(=O)=O	CC(C)C[C]=O + CS(=O)(=O)C[NH]	412
acetoxy	CC(=O)OCNC(=O)CC(C)C	CC(=O)OC[NH] + CC(C)C[C]=O	415
acetamido	CC(=O)NCNC(=O)CC(C)C	CC(=O)NC[NH] + CC(C)C[C]=O	417

Hydrogenation of the C=C bond with [H][H]

substituent	molecule	product	reaction enthalpy (kJ/mol)
carbamoyl	NC(=O)C1CCC=C1CC(=O)O	NC(=O)C1CCCC1CC(=O)O	-111
H	O=C(O)CC1=CCCC1	O=C(O)CC1CCCC1	-108
ethyl	CCC1CCC=C1CC(=O)O	CCC1CCCC1CC(=O)O	-108
2-furyl	O=C(O)CC1=CCCC1c1ccco1	O=C(O)CC1CCCC1c1ccco1	-107
2-thienyl	O=C(O)CC1=CCCC1c1cccs1	O=C(O)CC1CCCC1c1cccs1	-104
aminomethyl	NCC1CCC=C1CC(=O)O	NCC1CCCC1CC(=O)O	-100